Isomers of C11H21NOS, computed (isolated molecules, 298.15 K, ±1 kJ/mol):

| isomer | enthalpy above the lowest of these (kJ/mol) |
| --- | --- |
| CS[C@H]1CC[C@@H](C(N)=O)C[C@@H]1C(C)C | 5 |
| CS[C@H]1CC[C@H](C(N)=O)C[C@H]1C(C)C | 3 |
| CS[C@H]1CC[C@@H](C(N)=O)C[C@H]1C(C)C | 2 |
| CS[C@H]1CC[C@H](C(N)=O)C[C@@H]1C(C)C | 0 |